# Computed reaction energies (isolated molecules, 298.15 K, ±0.4 to 1.3 kcal/mol)

reaction	reaction enthalpy (kcal/mol)	ΔG (kcal/mol)
C=C + CSC(C)N=C=O ⇌ C=CC(N=C=O)SC + C	-4.3	-3.3
CSC(N=C=O)C(C)Cl ⇌ C=CC(N=C=O)SC + Cl	15.5	4.7
C=CC + CSCN=C=O ⇌ C=CC(N=C=O)SC + C	-5.1	-2.7
CSC(N=C=O)C(C)Br ⇌ C=CC(N=C=O)SC + Br	18.1	7.0
CSC(N=C=O)C1CC=CCC1 ⇌ C=CC(N=C=O)SC + C=CC=C	40.4	25.6
CSC(N=C=O)C(C)O ⇌ C=CC(N=C=O)SC + O	13.7	2.2
CSC(CCCl)N=C=O ⇌ C=CC(N=C=O)SC + Cl	14.9	4.1
CSC(CCBr)N=C=O ⇌ C=CC(N=C=O)SC + Br	17.1	6.1
NCC(Cl)OP(=O)(O)O + Cl ⇌ NCCOP(=O)(O)O + ClCl	28.6	28.0
NCCO + O=P(O)(O)O ⇌ NCCOP(=O)(O)O + O	-7.2	-5.0
NC(Cl)COP(=O)(O)O + Cl ⇌ NCCOP(=O)(O)O + ClCl	33.0	32.4
CCN + COP(=O)(O)O ⇌ NCCOP(=O)(O)O + C	-11.8	-7.6
CCOP(=O)(O)O + CN ⇌ NCCOP(=O)(O)O + C	-10.2	-6.2
CS(=O)(=O)c1cc(Cl)cc2ccc(F)cc12 + Cl ⇌ CS(=O)(=O)c1cccc2ccc(F)cc12 + ClCl	28.1	27.7
CS(=O)(=O)c1cccc2ccc(F)c(Cl)c12 + Cl ⇌ CS(=O)(=O)c1cccc2ccc(F)cc12 + ClCl	15.2	14.2
O=S(=O)(CCl)c1cccc2ccc(F)cc12 + Cl ⇌ CS(=O)(=O)c1cccc2ccc(F)cc12 + ClCl	23.1	22.2
CS(=O)(=O)c1cccc2cc([N+](=O)[O-])c(F)cc12 + O ⇌ CS(=O)(=O)c1cccc2ccc(F)cc12 + O[N+](=O)[O-]	22.0	20.6
CS(=O)(=O)c1cccc2ccc(F)c([N+](=O)[O-])c12 + O ⇌ CS(=O)(=O)c1cccc2ccc(F)cc12 + O[N+](=O)[O-]	13.5	11.3
COC(=O)c1ccc(Cl)cc1-c1ccccc1 + Cl ⇌ COC(=O)c1ccccc1-c1ccccc1 + ClCl	29.3	28.8
COC=O + Cc1ccccc1-c1ccccc1 ⇌ COC(=O)c1ccccc1-c1ccccc1 + C	-7.9	-5.2
COC(=O)c1ccc([N+](=O)[O-])cc1-c1ccccc1 + O ⇌ COC(=O)c1ccccc1-c1ccccc1 + O[N+](=O)[O-]	29.6	28.3
O=C(OCCl)c1ccccc1-c1ccccc1 + Cl ⇌ COC(=O)c1ccccc1-c1ccccc1 + ClCl	28.2	27.3
CO + O=C(O)c1ccccc1-c1ccccc1 ⇌ COC(=O)c1ccccc1-c1ccccc1 + O	-5.7	-4.5
COC(=O)c1cc(Cl)ccc1-c1ccccc1 + Cl ⇌ COC(=O)c1ccccc1-c1ccccc1 + ClCl	28.9	28.4
COC(=O)c1ccccc1-c1cccc([N+](=O)[O-])c1 + O ⇌ COC(=O)c1ccccc1-c1ccccc1 + O[N+](=O)[O-]	30.5	28.8
O=C(NCO)NC(Cl)[N+](=O)[O-] + Cl ⇌ O=C(NCO)NC[N+](=O)[O-] + ClCl	23.6	23.0
O=CNC(=O)NC[N+](=O)[O-] + [H][H] ⇌ O=C(NCO)NC[N+](=O)[O-]	-6.9	1.4
NC[N+](=O)[O-] + O=C(O)NCO ⇌ O=C(NCO)NC[N+](=O)[O-] + O	-3.0	-1.3
NCNC(=O)NCO + 2 O ⇌ O=C(NCO)NC[N+](=O)[O-] + 3 [H][H]	105.8	101.9
O=C(NC[N+](=O)[O-])NC(O)Cl + Cl ⇌ O=C(NCO)NC[N+](=O)[O-] + ClCl	30.4	29.3
NCO + O=C(O)NC[N+](=O)[O-] ⇌ O=C(NCO)NC[N+](=O)[O-] + O	-5.3	-3.6
COC(=O)c1cnc([N+](=O)[O-])n1C(=O)N(C(N)=O)c1cc(C)cc(N)c1 + O ⇌ COC(=O)c1cncn1C(=O)N(C(N)=O)c1cc(C)cc(N)c1 + O[N+](=O)[O-]	19.7	18.7
COC(=O)c1cncn1C(=O)N(C(N)=O)c1cc(N)cc(C)c1[N+](=O)[O-] + O ⇌ COC(=O)c1cncn1C(=O)N(C(N)=O)c1cc(C)cc(N)c1 + O[N+](=O)[O-]	21.7	18.5
Cc1cc(N)cc(N(C(N)=O)C(=O)n2cncc2C(=O)OCCl)c1 + Cl ⇌ COC(=O)c1cncn1C(=O)N(C(N)=O)c1cc(C)cc(N)c1 + ClCl	25.9	25.0
CO + Cc1cc(N)cc(N(C(N)=O)C(=O)n2cncc2C(=O)O)c1 ⇌ COC(=O)c1cncn1C(=O)N(C(N)=O)c1cc(C)cc(N)c1 + O	-6.2	-4.8
COC(=O)c1cncn1C(=O)O + Cc1cc(N)cc(NC(N)=O)c1 ⇌ COC(=O)c1cncn1C(=O)N(C(N)=O)c1cc(C)cc(N)c1 + O	3.9	6.4
COC(=O)c1cnc(Cl)n1C(=O)N(C(N)=O)c1cc(C)cc(N)c1 + Cl ⇌ COC(=O)c1cncn1C(=O)N(C(N)=O)c1cc(C)cc(N)c1 + ClCl	26.4	25.8
COC(=O)c1cncn1C(=O)N(C(N)=O)c1cc(N)cc(CCl)c1 + Cl ⇌ COC(=O)c1cncn1C(=O)N(C(N)=O)c1cc(C)cc(N)c1 + ClCl	23.3	22.3
COC(=O)c1cncn1C(=O)N(C(N)=O)c1cc(C)cc(N)c1Cl + Cl ⇌ COC(=O)c1cncn1C(=O)N(C(N)=O)c1cc(C)cc(N)c1 + ClCl	29.2	28.3
CC(CN)CC(C)(C)C + 2 O ⇌ CC(C[N+](=O)[O-])CC(C)(C)C + 3 [H][H]	101.3	98.1
CC(C)(C)CC(CCl)C[N+](=O)[O-] + Cl ⇌ CC(C[N+](=O)[O-])CC(C)(C)C + ClCl	28.3	27.7
CCC(C)(C)C + CCC[N+](=O)[O-] ⇌ CC(C[N+](=O)[O-])CC(C)(C)C + C	-2.9	0.1
CC(C[N+](=O)[O-])C(Cl)C(C)(C)C + Cl ⇌ CC(C[N+](=O)[O-])CC(C)(C)C + ClCl	29.2	28.3
CC + CC(C)CC(C)C[N+](=O)[O-] ⇌ CC(C[N+](=O)[O-])CC(C)(C)C + C	-3.5	-1.8
CCc1nc([N+](=O)[O-])cc(N(C)C)c1[N+](=O)[O-] + O ⇌ CCc1cc(N(C)C)cc([N+](=O)[O-])n1 + O[N+](=O)[O-]	21.2	18.9
CCc1nc([N+](=O)[O-])cc(N(C)C)c1Cl + Cl ⇌ CCc1cc(N(C)C)cc([N+](=O)[O-])n1 + ClCl	23.8	22.2
CC(Cl)c1cc(N(C)C)cc([N+](=O)[O-])n1 + Cl ⇌ CCc1cc(N(C)C)cc([N+](=O)[O-])n1 + ClCl	30.1	29.2
CCc1cc(N(C)C)c(Cl)c([N+](=O)[O-])n1 + Cl ⇌ CCc1cc(N(C)C)cc([N+](=O)[O-])n1 + ClCl	19.5	18.4
CCc1cc(N(C)C)cc(N)n1 + 2 O ⇌ CCc1cc(N(C)C)cc([N+](=O)[O-])n1 + 3 [H][H]	115.1	111.5
CCc1cc(N(C)C)c([N+](=O)[O-])c([N+](=O)[O-])n1 + O ⇌ CCc1cc(N(C)C)cc([N+](=O)[O-])n1 + O[N+](=O)[O-]	16.2	13.9
CN(C)c1cc(CCCl)nc([N+](=O)[O-])c1 + Cl ⇌ CCc1cc(N(C)C)cc([N+](=O)[O-])n1 + ClCl	29.4	28.4
CC + Cc1cc(N(C)C)cc([N+](=O)[O-])n1 ⇌ CCc1cc(N(C)C)cc([N+](=O)[O-])n1 + C	-2.8	-1.5
CN=C1CCC(Cc2ccccc2)CC1NC(C)=O + O ⇌ CC(=O)NC1CC(Cc2ccccc2)CCC1=O + CN	0.8	-0.9
CC(=O)NC1CC(Cc2ccccc2)CCC1(O)C#N ⇌ CC(=O)NC1CC(Cc2ccccc2)CCC1=O + C#N	14.5	2.4
CC(=O)NC1CC(Cc2ccc(Cl)cc2)CCC1=O + Cl ⇌ CC(=O)NC1CC(Cc2ccccc2)CCC1=O + ClCl	29.3	28.5
CC + O=CNC1CC(Cc2ccccc2)CCC1=O ⇌ CC(=O)NC1CC(Cc2ccccc2)CCC1=O + C	-9.0	-8.7
CC(=O)NC1CC(Cc2ccccc2)CCC1=NO + O ⇌ CC(=O)NC1CC(Cc2ccccc2)CCC1=O + NO	9.8	8.1
CC(=O)NC1CC(Cc2ccc([N+](=O)[O-])cc2)CCC1=O + O ⇌ CC(=O)NC1CC(Cc2ccccc2)CCC1=O + O[N+](=O)[O-]	30.6	28.9
CC(=O)NC1CC(C)CCC1=O + Cc1ccccc1 ⇌ CC(=O)NC1CC(Cc2ccccc2)CCC1=O + C	-3.4	0.0
CC(=O)NC1CC(Cc2ccccc2)CC(Cl)C1=O + Cl ⇌ CC(=O)NC1CC(Cc2ccccc2)CCC1=O + ClCl	27.8	27.0
OC1C2CC12Cl + Cl ⇌ OC1C2CC12 + ClCl	27.0	26.7
OC1C2C(Cl)C12 + Cl ⇌ OC1C2CC12 + ClCl	30.2	29.4
OCC1CC1 ⇌ OC1C2CC12 + [H][H]	44.4	36.4
C1=C2CC12 + O ⇌ OC1C2CC12	-41.5	-30.1
CC1CC1O ⇌ OC1C2CC12 + [H][H]	45.0	37.1
O=C1C2CC12 + [H][H] ⇌ OC1C2CC12	-17.6	-8.9
COC(=O)c1cc([N+](=O)[O-])c(NS(=O)(=O)c2ncc[nH]2)cn1 + O ⇌ COC(=O)c1ccc(NS(=O)(=O)c2ncc[nH]2)cn1 + O[N+](=O)[O-]	25.7	23.6
COC(=O)c1ccc(NS(=O)(=O)c2nc([N+](=O)[O-])c[nH]2)cn1 + O ⇌ COC(=O)c1ccc(NS(=O)(=O)c2ncc[nH]2)cn1 + O[N+](=O)[O-]	25.6	23.9
COC(=O)c1ccc(NS(=O)(=O)c2ncc(Cl)[nH]2)cn1 + Cl ⇌ COC(=O)c1ccc(NS(=O)(=O)c2ncc[nH]2)cn1 + ClCl	24.8	24.0
COC=O + Cc1ccc(NS(=O)(=O)c2ncc[nH]2)cn1 ⇌ COC(=O)c1ccc(NS(=O)(=O)c2ncc[nH]2)cn1 + C	-5.1	-2.1
CO + O=C(O)c1ccc(NS(=O)(=O)c2ncc[nH]2)cn1 ⇌ COC(=O)c1ccc(NS(=O)(=O)c2ncc[nH]2)cn1 + O	-1.7	-0.7
O=C(OCCl)c1ccc(NS(=O)(=O)c2ncc[nH]2)cn1 + Cl ⇌ COC(=O)c1ccc(NS(=O)(=O)c2ncc[nH]2)cn1 + ClCl	28.2	27.1
COC(=O)c1ncc(NS(=O)(=O)c2ncc[nH]2)cc1Cl + Cl ⇌ COC(=O)c1ccc(NS(=O)(=O)c2ncc[nH]2)cn1 + ClCl	23.9	23.2
CP(C)COc1nnc(OC(Cl)OC(F)(F)F)[nH]1 + Cl ⇌ CP(C)COc1nnc(OCOC(F)(F)F)[nH]1 + ClCl	26.3	25.8
CP(CCl)COc1nnc(OCOC(F)(F)F)[nH]1 + Cl ⇌ CP(C)COc1nnc(OCOC(F)(F)F)[nH]1 + ClCl	25.7	24.8